Relaxed molecules, calculated positions (Å). Atoms in the order of the SMILES, hydrogens last

Positions:
C1 1.826 1.193 0.168
C2 1.271 -0.006 -0.007
C3 -0.171 -0.220 -0.321
C4 -0.379 -1.111 -1.545
C5 0.143 -0.460 -2.818
S6 -1.006 -1.053 1.079
C7 -0.768 0.132 2.342
C8 -1.743 0.418 3.202
Br9 -1.462 1.556 4.675
H10 2.875 1.300 0.400
H11 1.241 2.098 0.074
H12 1.869 -0.905 0.097
H13 -0.667 0.740 -0.476
H14 0.125 -2.065 -1.373
H15 -1.444 -1.329 -1.645
H16 -0.369 0.484 -3.007
H17 1.209 -0.251 -2.746
H18 -0.021 -1.108 -3.677
H19 0.216 0.574 2.433
H20 -2.742 0.015 3.144

SMILES: C=C[C@@H](CC)S/C=C/Br

---

Positions:
O1 1.620 -0.742 2.031
C2 1.149 -0.254 1.002
C3 -0.072 0.531 1.017
C4 -0.708 0.743 2.190
O5 -0.314 0.272 3.363
C6 -1.974 1.547 2.316
F7 -2.446 1.892 1.099
F8 -1.712 2.689 2.995
C9 1.877 -0.442 -0.316
C10 0.976 -0.671 -1.470
C11 0.705 0.027 -2.602
C12 -0.293 -0.720 -3.307
C13 -0.550 -1.810 -2.548
O14 0.213 -1.800 -1.421
H15 -0.476 0.937 0.104
H16 0.520 -0.232 3.180
H17 -2.746 0.999 2.854
H18 2.453 0.466 -0.502
H19 2.580 -1.264 -0.182
H20 1.161 0.956 -2.896
H21 -0.751 -0.478 -4.250
H22 -1.211 -2.649 -2.658

SMILES: O=C(/C=C(\O)C(F)F)Cc1ccco1

---

Positions:
O1 -1.487 0.718 -0.896
C2 -1.872 -0.307 -0.392
C3 -1.001 -1.500 -0.084
C4 0.399 -1.438 -0.639
O5 0.874 -2.285 -1.328
O6 1.155 -0.306 -0.395
C7 0.882 0.551 0.638
O8 0.329 0.251 1.651
C9 1.432 1.904 0.282
F10 1.334 2.748 1.350
H11 -2.930 -0.438 -0.116
H12 -1.466 -2.393 -0.499
H13 -0.970 -1.609 1.000
H14 2.475 1.807 -0.019
H15 0.847 2.294 -0.553

SMILES: O=CCC(=O)OC(=O)CF

---

Positions:
C1 -2.267 0.665 -3.023
N2 -1.530 -0.111 -2.046
C3 -0.919 -1.342 -2.507
C4 -1.018 0.514 -0.951
N5 -1.435 1.770 -0.705
C6 -0.947 2.329 0.398
C7 -0.063 1.698 1.255
C8 0.319 0.405 0.897
C9 1.259 -0.380 1.694
C10 1.880 -0.054 2.874
C11 2.731 -1.084 3.347
C12 2.737 -2.168 2.513
S13 1.716 -1.950 1.162
N14 -0.147 -0.186 -0.203
H15 -2.944 1.345 -2.521
H16 -1.602 1.253 -3.663
H17 -2.835 -0.023 -3.646
H18 0.030 -1.158 -3.021
H19 -0.728 -2.001 -1.668
H20 -1.606 -1.824 -3.199
H21 -1.279 3.340 0.601
H22 0.315 2.190 2.137
H23 1.730 0.884 3.386
H24 3.307 -1.024 4.257
H25 3.291 -3.085 2.630

SMILES: CN(C)c1nccc(-c2cccs2)n1

---

Positions:
C1 -2.470 0.413 1.603
Si2 -0.631 0.138 1.422
C3 -0.087 -1.225 2.574
C4 0.294 1.716 1.805
C5 -0.306 -0.339 -0.375
C6 1.125 -0.166 -0.829
F7 1.973 -0.847 0.058
C8 1.421 -0.724 -2.207
C9 0.769 0.076 -3.298
O10 0.284 1.170 -3.175
O11 0.805 -0.574 -4.477
H12 -3.031 -0.480 1.323
H13 -2.731 0.659 2.633
H14 -2.811 1.231 0.967
H15 0.983 -1.407 2.481
H16 -0.302 -0.964 3.612
H17 -0.607 -2.158 2.352
H18 1.372 1.565 1.738
H19 0.069 2.057 2.817
H20 0.019 2.515 1.115
H21 -0.933 0.289 -1.013
H22 -0.616 -1.376 -0.542
H23 1.414 0.884 -0.788
H24 2.497 -0.707 -2.389
H25 1.101 -1.762 -2.279
H26 0.398 0.016 -5.125

SMILES: C[Si](C)(C)C[C@@H](F)CC(=O)O

---

Positions:
C1 1.189 -0.977 -4.356
C2 0.737 0.078 -3.680
C3 0.859 0.192 -2.203
Br4 2.067 1.705 -1.790
S5 -0.773 0.412 -1.491
C6 -0.381 0.418 0.213
C7 -1.180 -0.157 1.124
C8 -0.963 -0.080 2.566
C9 -1.829 -0.681 3.397
C10 0.228 0.674 3.076
H11 1.685 -1.796 -3.852
H12 1.078 -1.041 -5.428
H13 0.248 0.902 -4.185
H14 1.355 -0.668 -1.766
H15 0.500 0.985 0.488
H16 -2.049 -0.714 0.791
H17 -2.686 -1.218 3.015
H18 -1.696 -0.646 4.468
H19 1.154 0.263 2.671
H20 0.182 1.723 2.780
H21 0.278 0.624 4.161

SMILES: C=C[C@@H](Br)S/C=C/C(=C)C

---

Positions:
C1 0.461 -2.377 -1.528
C2 0.710 -1.416 -0.628
C3 -0.235 -0.337 -0.419
C4 -0.159 0.705 0.438
C5 -1.244 1.740 0.514
C6 0.999 0.865 1.339
O7 1.963 0.187 1.477
F8 0.866 1.983 2.093
H9 -0.448 -2.374 -2.116
H10 1.157 -3.186 -1.693
H11 1.617 -1.430 -0.045
H12 -1.123 -0.380 -1.041
H13 -1.671 1.788 1.515
H14 -0.858 2.731 0.283
H15 -2.036 1.501 -0.191

SMILES: C=C/C=C(/C)C(=O)F

---

Positions:
C1 -0.989 0.201 1.709
S2 0.734 0.335 2.200
O3 0.913 -0.565 3.357
C4 1.443 -0.588 0.773
C5 1.069 0.047 -0.518
S6 1.615 1.490 -1.024
O7 0.160 -0.718 -1.160
C8 -0.405 -0.199 -2.360
C9 -1.413 0.824 -2.056
N10 -2.229 1.596 -1.791
H11 -1.237 -0.846 1.546
H12 -1.560 0.594 2.547
H13 -1.180 0.803 0.822
H14 1.076 -1.609 0.862
H15 2.516 -0.545 0.935
H16 0.368 0.228 -2.996
H17 -0.880 -1.047 -2.845

SMILES: C[S@@](=O)CC(=S)OCC#N